## Conformers of C[C@H]1C[C@H](Sc2ccnnc2)C[C@@H]2N[C@H](O)N(C)[C@@]2(Cl)[C@H]1C(F)F (computed, gas phase, atoms numbered as in the SMILES, hydrogens last, ±0.1 kcal/mol)

conformer,shape,relative energy (kcal/mol)
1,C3-C4-S5-C6 66°; C4-S5-C6-C7 -165°; N14-C15-O16-H40 -41°; C19-C21-C22-F23 72°,0.00
2,C3-C4-S5-C6 163°; C4-S5-C6-C7 -6°; N14-C15-O16-H40 -64°; C19-C21-C22-F23 89°,0.37
3,C3-C4-S5-C6 -58°; C4-S5-C6-C7 -86°; N14-C15-O16-H40 -41°; C19-C21-C22-F23 67°,0.97
4,C3-C4-S5-C6 179°; C4-S5-C6-C7 149°; N14-C15-O16-H40 -39°; C19-C21-C22-F23 68°,0.97